Computed forces (eV/Å, ±0.009) and positions (Å), distorted molecules. Atoms in the order of the SMILES, hydrogens last

# CO[C@@](O)(CSC)[C@@H]1CO1

Energy above the relaxed shape: 6.76 eV

Forces:
C1 -10.92 0.10 6.83
O2 10.36 -0.09 -11.91
C3 -4.99 3.17 -8.35
O4 -1.27 -0.27 1.84
C5 4.86 2.46 9.04
S6 1.91 -0.95 -0.55
C7 -3.25 4.34 -7.04
C8 -2.14 2.23 0.24
C9 -2.02 1.73 4.57
O10 1.15 -1.99 0.99
H11 0.92 0.49 -0.75
H12 1.73 -2.07 5.14
H13 -0.01 2.50 0.88
H14 1.40 -1.35 0.98
H15 0.77 -0.87 -3.30
H16 -2.29 -2.00 -0.30
H17 0.90 -4.36 -0.29
H18 -1.76 1.15 5.28
H19 2.52 -1.16 2.22
H20 -0.17 -1.90 -1.23
H21 2.57 -0.87 -3.21
H22 -0.28 -0.28 -1.10

Positions:
C1 -2.08 0.06 0.81
O2 -1.37 -0.08 -0.13
C3 0.02 0.59 -0.05
O4 -0.11 2.00 0.00
C5 0.86 -0.03 0.81
S6 1.58 -1.58 0.56
C7 0.40 -2.69 1.24
C8 0.61 0.44 -1.51
C9 1.41 1.50 -2.08
O10 0.04 1.60 -2.47
H11 -3.10 -0.47 0.69
H12 -1.82 -0.52 1.56
H13 -2.46 0.99 1.07
H14 -0.75 2.34 -0.70
H15 0.49 0.17 2.04
H16 1.84 0.74 0.88
H17 0.45 -3.64 0.98
H18 -0.01 -2.29 2.02
H19 -0.66 -2.37 0.40
H20 0.54 -0.49 -1.93
H21 2.13 1.34 -2.74
H22 1.72 2.22 -1.27

# OCC/C=C\C=C/c1cccs1

Energy above the relaxed shape: 0.60 eV

Forces:
O1 -2.65 1.32 0.45
C2 1.18 1.60 -0.17
C3 1.40 1.54 -0.33
C4 0.71 0.32 0.26
C5 0.27 0.50 -0.44
C6 -1.45 -0.53 0.28
C7 0.35 1.40 0.18
C8 0.55 -1.67 0.14
C9 -3.16 -1.06 1.12
C10 4.42 0.06 -1.19
C11 -0.46 -1.76 0.50
S12 0.31 0.89 -0.28
H13 1.74 -1.69 0.11
H14 0.42 -0.93 0.27
H15 -0.72 -0.31 -0.47
H16 -0.41 -0.79 0.68
H17 -1.14 -0.52 -0.66
H18 -0.51 -0.19 0.01
H19 0.47 -0.41 0.12
H20 0.47 -0.37 -0.13
H21 -0.23 -0.22 -0.12
H22 1.08 1.81 -0.90
H23 -2.20 -0.03 0.70
H24 -0.44 1.04 -0.13

Positions:
O1 -1.68 2.38 2.12
C2 -1.10 3.41 1.41
C3 -0.59 2.93 0.06
C4 0.48 1.91 0.20
C5 0.32 0.58 0.13
C6 -0.90 -0.08 -0.18
C7 -1.06 -1.41 -0.44
C8 0.02 -2.33 -0.63
C9 1.31 -2.21 -1.17
C10 1.94 -3.44 -1.26
C11 1.29 -4.49 -0.74
S12 -0.27 -4.03 -0.18
H13 -1.11 1.67 2.23
H14 -1.84 4.24 1.27
H15 -0.23 3.85 1.99
H16 -0.17 3.82 -0.52
H17 -1.40 2.57 -0.51
H18 1.49 2.29 0.42
H19 1.19 -0.02 0.26
H20 -1.82 0.52 -0.08
H21 -2.07 -1.79 -0.49
H22 1.56 -1.31 -1.59
H23 3.03 -3.51 -1.66
H24 1.65 -5.53 -0.64